Bond dissociation enthalpy by substituent (computed, isolated molecules, 298.15 K, ±2 kJ/mol):

substituent	molecule	product	bond dissociation enthalpy (kJ/mol)
methylthio	CSCCCCCSC	CSC[CH]CCCSC + [H]	407.9
hydroxymethyl	CSCCCCCCO	CSCCC[CH]CCO + [H]	409.0
acetoxy	CSCCCCCOC(C)=O	CSCCC[CH]COC(C)=O + [H]	412.3
cyclopropyl	CSCCCCCC1CC1	CSCCC[CH]CC1CC1 + [H]	412.9
phenyl	CSCCCCCc1ccccc1	CSCCC[CH]Cc1ccccc1 + [H]	413.3
amino	CSCCCCCN	CSCCC[CH]CN + [H]	414.8
trifluoromethyl	CSCCCCCC(F)(F)F	CSCCC[CH]CC(F)(F)F + [H]	416.0
methoxy	COCCCCCSC	COC[CH]CCCSC + [H]	418.9

substituent	molecule	product	bond dissociation enthalpy (kJ/mol)
tert-butyl	CC(C)(C)N(CC#N)C(=O)O	CC(C)(C)N(CC#N)C([O])=O + [H]	452.1
cyclobutyl	N#CCN(C(=O)O)C1CCC1	N#CCN(C([O])=O)C1CCC1 + [H]	456.9
trimethylsilyl	C[Si](C)(C)N(CC#N)C(=O)O	C[Si](C)(C)N(CC#N)C([O])=O + [H]	458.2
propynyl	CC#CN(CC#N)C(=O)O	CC#CN(CC#N)C([O])=O + [H]	463.1
cyanomethyl	N#CCN(CC#N)C(=O)O	N#CCN(CC#N)C([O])=O + [H]	464.5
acetoxy	CC(=O)ON(CC#N)C(=O)O	CC(=O)ON(CC#N)C([O])=O + [H]	465.9
H	N#CCNC(=O)O	N#CCNC([O])=O + [H]	468.3

substituent	molecule	product	bond dissociation enthalpy (kJ/mol)
methyl	CC(=O)Oc1ccc(C)[nH]1	CC(=O)Oc1c[c]c(C)[nH]1 + [H]	499.8
vinyl	C=Cc1ccc(OC(C)=O)[nH]1	C=Cc1[c]cc(OC(C)=O)[nH]1 + [H]	500.6
formyl	CC(=O)Oc1ccc(C=O)[nH]1	CC(=O)Oc1c[c]c(C=O)[nH]1 + [H]	501.6
hydroxy	CC(=O)Oc1ccc(O)[nH]1	CC(=O)Oc1c[c]c(O)[nH]1 + [H]	503.8
trifluoromethyl	CC(=O)Oc1ccc(C(F)(F)F)[nH]1	CC(=O)Oc1c[c]c(C(F)(F)F)[nH]1 + [H]	505.0
methylsulfonyl	CC(=O)Oc1ccc(S(C)(=O)=O)[nH]1	CC(=O)Oc1c[c]c(S(C)(=O)=O)[nH]1 + [H]	505.6
acetoxy	CC(=O)Oc1ccc(OC(C)=O)[nH]1	CC(=O)Oc1[c]cc(OC(C)=O)[nH]1 + [H]	505.9
fluoro	CC(=O)Oc1ccc(F)[nH]1	CC(=O)Oc1c[c]c(F)[nH]1 + [H]	508.0